Distorted molecules: computed positions (Å) and forces (eV/Å, ±0.009); atoms in the order of the SMILES, hydrogens last

C#CC(=C)CO/C=C/[Si](C)(C)C

Energy above the relaxed shape: 5.32 eV

28
positions, forces
C -4.65 -0.02 2.05 -5.09 -0.58 -1.34
C -3.54 0.39 2.10 4.90 0.45 0.57
C -1.99 0.64 2.18 -5.77 -3.00 2.18
C -1.32 -0.21 2.97 5.68 4.34 -1.50
C -1.75 1.81 1.42 5.51 -2.89 -5.71
O -0.23 1.98 1.35 -0.96 1.03 0.20
C 0.55 1.27 0.40 1.20 8.46 7.13
C 0.08 0.40 -0.27 0.06 -9.68 -7.87
Si 1.46 -0.64 -1.34 -2.96 1.90 0.61
C 0.77 -0.60 -3.09 7.43 5.44 -0.11
C 3.06 0.19 -1.02 -1.05 1.24 -7.45
C 1.45 -2.38 -0.84 -0.18 -0.36 -4.88
H -5.75 -0.15 1.74 2.47 0.09 0.99
H -1.60 -0.95 3.63 -1.01 -1.36 0.71
H -0.10 0.20 3.01 -3.47 -1.65 0.02
H -2.09 2.69 1.78 -1.32 2.65 1.00
H -2.09 1.52 0.27 0.52 1.31 2.76
H 1.54 1.70 0.41 0.07 -0.09 0.07
H -0.84 -0.09 -0.22 -1.54 -0.17 0.32
H -0.15 -0.77 -3.29 -5.84 -2.35 -1.10
H 0.69 0.63 -3.38 0.73 -2.84 0.82
H 1.57 -0.95 -3.82 -1.32 0.03 0.47
H 3.49 0.16 -0.14 2.17 -0.50 4.61
H 3.00 1.29 -1.36 -0.01 -1.39 0.55
H 3.71 -0.29 -1.84 -0.44 0.67 1.48
H 0.51 -2.79 -1.15 -0.99 -0.28 0.96
H 2.07 -2.99 -1.52 0.32 0.58 0.11
H 1.84 -2.54 0.06 0.89 -1.07 4.40

CC(C)(C)[C@@H](CBr)N=O

Energy above the relaxed shape: 0.95 eV

21
positions, forces
C 0.17 0.85 -1.63 3.17 1.53 -0.11
C 0.46 0.10 -0.32 -2.73 -0.34 -1.61
C 1.09 -1.27 -0.65 0.21 2.83 -2.19
C 1.26 0.97 0.60 1.00 -3.53 0.20
C -1.00 -0.20 0.20 1.70 2.02 2.44
C -0.95 -0.81 1.56 -1.48 0.49 0.41
Br -2.73 -1.38 2.13 0.29 -0.06 -0.03
N -1.74 1.09 0.41 -2.84 -0.02 -2.87
O -2.74 1.17 -0.39 3.07 -0.17 2.53
H 1.19 1.04 -2.09 -1.14 -0.35 0.11
H -0.19 1.87 -1.46 -0.29 -0.39 0.15
H -0.44 0.35 -2.34 -0.66 -0.63 -0.49
H 0.48 -1.78 -1.37 -0.25 -0.47 0.19
H 1.28 -1.76 0.23 0.45 -1.79 1.99
H 2.04 -1.06 -1.16 -0.07 -0.19 0.27
H 2.20 1.14 0.11 0.47 0.58 -0.04
H 0.74 1.80 0.88 -1.05 2.40 0.56
H 1.46 0.35 1.49 0.26 0.45 0.03
H -1.57 -0.79 -0.40 -1.21 -1.54 -2.23
H -0.31 -1.62 1.64 0.94 -1.89 -0.15
H -0.63 -0.12 2.29 0.15 1.07 0.85